Electron affinities of radicals, computed (gas phase, 298.15 K, machine-learned potential, ±0.02 eV):

radical                     anion                        electron affinity (eV)
[CH2]C(=O)OC1CCC(CN)CC1     [CH2-]C(=O)OC1CCC(CN)CC1     1.850
CC(=O)OC1CCC(C[NH])CC1      CC(=O)OC1CCC(C[NH-])CC1      0.889
[CH2]C(=O)OC1CCC(N(C)C)CC1  [CH2-]C(=O)OC1CCC(N(C)C)CC1  1.833